Bond strengths of CC(C)OC(=O)CC(=O)O, computed (isolated molecules, 298.15 K, ±2 kJ/mol):

bond: radicals formed, bond dissociation enthalpy (kJ/mol)
O-H: CC(C)OC(=O)CC([O])=O + [H], 465
C-O: CC(C)OC(=O)C[C]=O + [OH], 459
C-H: [CH2]C(C)OC(=O)CC(=O)O + [H], 431
C-O: CC(C)[O] + O=[C]CC(=O)O, 430
C-H: C[C](C)OC(=O)CC(=O)O + [H], 418
C-O: C[CH]C + [O]C(=O)CC(=O)O, 391
C-H: CC(C)OC(=O)[CH]C(=O)O + [H], 389
C-C: [CH3] + C[CH]OC(=O)CC(=O)O, 380
C-C: [CH2]C(=O)OC(C)C + O=[C]O, 365
C-C: CC(C)O[C]=O + [CH2]C(=O)O, 365